Reaction thermochemistry (computed, isolated molecules, 298.15 K, ±3 kJ/mol):

reaction	type	heat of reaction (kJ/mol)
CCC1CCN(S(C)(=O)=O)C1 + ClCl → CCC1CCN(S(=O)(=O)CCl)C1 + Cl	chlorination of a saturated carbon	-99
CCC1CCN(S(C)(=O)=O)C1 + ClCl → CC(Cl)C1CCN(S(C)(=O)=O)C1 + Cl	chlorination of a saturated carbon	-131
CCC1CCN(S(C)(=O)=O)C1 + C → CC + CC1CCN(S(C)(=O)=O)C1	exchange of groups with methane	11
CCC1CCN(S)C1 + ClCl → CCC1(Cl)CCN(S)C1 + Cl	chlorination of a saturated carbon	-134
CCC1CCN(S)C1 + ClCl → CCC1CC(Cl)N(S)C1 + Cl	chlorination of a saturated carbon	-150
CCC1CCN(S)C1 + C → CC + CC1CCN(S)C1	exchange of groups with methane	12